Enthalpies of isomers, calculated (isolated molecules, 298.15 K)

C9H13F2N3 (±0.6 kcal/mol):

isomer	relative enthalpy (kcal/mol)
N[C@H](C(F)F)[C@H]1CCCc2nc[nH]c21	0.0
CN(C)[C@H]1CCc2n[nH]c(C(F)F)c21	39.8
CC(C)N(C)c1nnccc1C(F)F	43.2

C8H15NO (±0.5 kcal/mol):

isomer	relative enthalpy (kcal/mol)
CC(C)(C)CC(=O)/C=C\N	0.0
C=CCC(C)(C)NC(C)=O	0.2
C=CCC(=O)NCC(C)C	4.0
CCCC(=O)NCC1CC1	10.9
C[C@H]1CCCCN[C@H]1C=O	12.8
C1CN[C@H]2CCC[C@H]2OC1	16.4
CCC(=N)OCC1CCC1	25.3
C=C(C)C/C(=N\CC)OC	25.9
OC1CCN(C2CC2)CC1	28.5
CC(=O)[C@H]1CC[C@@H]1N(C)C	29.2
CC#CC[C@](N)(O)C(C)C	30.0
C=CC/C=C/[C@H](O)N(C)C	42.0

C6H8F3NO2 (±0.2 kcal/mol):

isomer	relative enthalpy (kcal/mol)
C/N=C(\CC(=O)OC)C(F)(F)F	0.0
C/N=C(/CC(=O)OC)C(F)(F)F	1.2

C5H13N3O3S (±0.5 kcal/mol):

isomer	relative enthalpy (kcal/mol)
CC(=O)NCS(=O)(=O)NCCN	0.0
NN[C@H]1CCCO[C@@H]1S(N)(=O)=O	36.4

C6H9N3O3 (±0.5 kcal/mol):

isomer	relative enthalpy (kcal/mol)
CNCc1nn(C(=O)O)cc1O	0.0
CC(=O)N[C@H](CO)c1nnco1	5.5
COC(=O)NCCc1ncno1	7.3
COC(=O)[C@]1(N)OCCN1C#N	15.2
COC(=O)COc1nncn1C	17.0
CCOc1nn[nH]c1C(=O)OC	22.0
CN(C)COC(=O)c1cnno1	45.7
C[C@H](NO)c1ncc(/C=N\O)o1	74.5

C9H10O3 (±0.5 kcal/mol):

isomer	relative enthalpy (kcal/mol)
C#C[C@H]1CCC(=O)[C@H](C(=O)O)C1	0.0
C#C[C@H]1COC(=O)[C@H]1CC(C)=O	9.7
CC(=O)C[C@H]1O[C@H]1c1ccco1	19.8
C=C/C=C(/C(C)=O)C(=O)[C@H]1CO1	34.6
CC#C/C(O)=C/C(=O)C[C@H]1CO1	45.9

C9H9F3S (±0.6 kcal/mol):

isomer	relative enthalpy (kcal/mol)
CSc1cccc(CC(F)(F)F)c1	0.0
CCc1cc(S)cc(C(F)(F)F)c1	0.1
FC(F)(F)c1ccc(CCS)cc1	1.0
FC(F)(F)CSCc1ccccc1	2.0
CSCc1ccc(C(F)(F)F)cc1	2.8
FC(F)(F)[C@H]1CC[C@@H]1c1cccs1	19.7

C11H10S2 (±0.6 kcal/mol):

isomer	relative enthalpy (kcal/mol)
Cc1ccc(-c2ccc(S)s2)cc1	0.0
Sc1cscc1Cc1ccccc1	2.3
CSc1ccc(-c2cccs2)cc1	3.0